Calculated conformers of CC(=O)OOC(=O)Cc1cccs1 (isolated molecules, atoms numbered as in the SMILES, hydrogens last, from a machine-learned potential, ±0.1 kcal/mol):

| conformer | shape | energy above the lowest (kcal/mol) |
| --- | --- | --- |
| 1 | C1-C2-O4-O5 177°; C2-O4-O5-C6 -81°; O4-O5-C6-O7 2°; O5-C6-C8-C9 -102°; C6-C8-C9-C10 29° | 0.00 |
| 2 | C1-C2-O4-O5 177°; C2-O4-O5-C6 -81°; O4-O5-C6-O7 2°; O5-C6-C8-C9 -102°; C6-C8-C9-C10 35° | 0.01 |
| 3 | C1-C2-O4-O5 176°; C2-O4-O5-C6 -80°; O4-O5-C6-O7 2°; O5-C6-C8-C9 95°; C6-C8-C9-C10 81° | 0.23 |
| 4 | C1-C2-O4-O5 -178°; C2-O4-O5-C6 79°; O4-O5-C6-O7 1°; O5-C6-C8-C9 -134°; C6-C8-C9-C10 -83° | 0.30 |
| 5 | C1-C2-O4-O5 180°; C2-O4-O5-C6 82°; O4-O5-C6-O7 -3°; O5-C6-C8-C9 -91°; C6-C8-C9-C10 115° | 0.35 |